# Bonds broken and formed, computed (gas phase, 298.15 K, bond dissociation enthalpies in kcal/mol, machine-learned potential, ±0.6 kcal/mol)

CS(=O)C(O)C=C[N+](=O)[O-] + Cl (hydrogen chloride) → O=[N+]([O-])C=CC(O)S(=O)CCl + [H][H] (hydrogen)
Broken: C-H in CS(=O)C(O)C=C[N+](=O)[O-] 102.4, Cl-H in Cl (hydrogen chloride) 103.0
Formed: C-Cl in O=[N+]([O-])C=CC(O)S(=O)CCl 79.0, H-H in [H][H] (hydrogen) 104.1
ΔH = 205.4 - 183.1 = 22.3 kcal/mol

CC(=O)NCC(N)CCc1ccccc1 + ClCl (chlorine) → CC(=O)NCC(N)CCc1ccc(Cl)cc1 + Cl (hydrogen chloride)
Broken: C-H in CC(=O)NCC(N)CCc1ccccc1 112.8, Cl-Cl in ClCl (chlorine) 57.8
Formed: C-Cl in CC(=O)NCC(N)CCc1ccc(Cl)cc1 96.8, H-Cl in Cl (hydrogen chloride) 103.0
ΔH = 170.6 - 199.8 = -29.2 kcal/mol

O=[N+]([O-])c1ccc(-c2cnco2)cc1 + ClCl (chlorine) → Cl (hydrogen chloride) + O=[N+]([O-])c1ccc(-c2cnco2)cc1Cl
Broken: H-C in O=[N+]([O-])c1ccc(-c2cnco2)cc1 115.8, Cl-Cl in ClCl (chlorine) 57.8
Formed: H-Cl in Cl (hydrogen chloride) 103.0, C-Cl in O=[N+]([O-])c1ccc(-c2cnco2)cc1Cl 92.4
ΔH = 173.6 - 195.4 = -21.8 kcal/mol

NC(=O)c1cccc2cc(N)[nH]c12 + CCl (chloromethane) → Cc1cccc2cc(N)[nH]c12 + NC(=O)Cl
Broken: C-C in NC(=O)c1cccc2cc(N)[nH]c12 107.3, C-Cl in CCl (chloromethane) 83.6
Formed: C-C in Cc1cccc2cc(N)[nH]c12 104.5, C-Cl in NC(=O)Cl 84.4
ΔH = 190.9 - 188.9 = 2.0 kcal/mol

CC(C)(C)C=CC=NC(=O)O + S (hydrogen sulfide) → CC(C)(C)C=CC=NS + O=CO (formic acid)
Broken: N-C in CC(C)(C)C=CC=NC(=O)O 83.2, S-H in S (hydrogen sulfide) 90.9
Formed: N-S in CC(C)(C)C=CC=NS 58.5, C-H in O=CO (formic acid) 98.4
ΔH = 174.1 - 156.9 = 17.2 kcal/mol

C=CC=C(C)C(=O)c1cccs1 + ClCl (chlorine) → Cl (hydrogen chloride) + C=CC=C(C)C(=O)c1cc(Cl)cs1
Broken: H-C in C=CC=C(C)C(=O)c1cccs1 115.5, Cl-Cl in ClCl (chlorine) 57.8
Formed: H-Cl in Cl (hydrogen chloride) 103.0, C-Cl in C=CC=C(C)C(=O)c1cc(Cl)cs1 97.7
ΔH = 173.3 - 200.7 = -27.4 kcal/mol

CC(C)COCF + N (ammonia) → NF + COCC(C)C
Broken: F-C in CC(C)COCF 115.9, N-H in N (ammonia) 107.2
Formed: F-N in NF 69.7, C-H in COCC(C)C 96.1
ΔH = 223.1 - 165.8 = 57.3 kcal/mol

COC(C)CCOC(C)=O + F (hydrogen fluoride) → CC(=O)OCCC(C)F + CO (methanol)
Broken: C-O in COC(C)CCOC(C)=O 87.0, F-H in F (hydrogen fluoride) 136.3
Formed: C-F in CC(=O)OCCC(C)F 115.7, O-H in CO (methanol) 104.7
ΔH = 223.3 - 220.4 = 2.9 kcal/mol